**Enthalpies of isomers (computed, isolated molecules, 298.15 K)**

C5H7ClO (±0.17 kcal/mol)

isomer: ΔH relative to the lowest isomer listed (kcal/mol)
OC/C=C\C=C\Cl: 2.1
OC/C=C\C=C/Cl: 1.9
OC/C=C/C=C/Cl: 0.5
OC/C=C/C=C\Cl: 0.0

C12H22O4 (±0.3 kcal/mol)

COC(=O)[C@H]1CO[C@@H](CCOC(C)(C)C)C1: 0.4
COC(=O)[C@H]1CO[C@H](CCOC(C)(C)C)C1: 0.0

C5H7F3N2O3S (±0.6 kcal/mol)

CN1C[C@H](OC(F)(F)F)[C@@H]([N+](=O)[O-])S1: 63.0
CS(=O)(=O)[C@](N)(C#N)COC(F)(F)F: 2.1
CS(=O)(=O)C[C@](N)(C#N)OC(F)(F)F: 0.0

C13H9F3 (±0.7 kcal/mol)

C#CCC#CCc1ccc(C(F)(F)F)cc1: 85.5
C#CCC=C=Cc1ccc(C(F)(F)F)cc1: 80.1
C#C[C@H]1C=C(c2ccc(C(F)(F)F)cc2)C1: 74.2
Fc1ccc(-c2ccc(C(F)F)cc2)cc1: 12.1
FC(F)(F)c1cccc(-c2ccccc2)c1: 0.1
FC(F)(F)c1ccc(-c2ccccc2)cc1 ((4-(trifluoromethyl)phenyl)benzene): 0.0

C17H22N6O (±0.3 kcal/mol)

CC(C)[C@H]1CC[C@H](C(=O)Nc2ccnnc2/C=N\c2ccn[nH]2)C1: 9.1
CC(C)[C@H]1CC[C@@H](C(=O)Nc2ccnnc2/C=N\c2ccn[nH]2)C1: 8.9
CC(C)[C@H]1CC[C@H](C(=O)Nc2ccnnc2/C=N/c2ccn[nH]2)C1: 0.5
CC(C)[C@H]1CC[C@@H](C(=O)Nc2ccnnc2/C=N/c2ccn[nH]2)C1: 0.0

C9H16O4Si (±0.2 kcal/mol)

COC(=O)COC(=O)/C=C\[Si](C)(C)C: 0.6
COC(=O)COC(=O)/C=C/[Si](C)(C)C: 0.0